# Computed effects of one substituent (isolated molecules, 298.15 K, from a machine-learned potential, ±0.02 eV)

## Bond dissociation enthalpy

substituent: molecule; product; bond dissociation enthalpy (eV)
- H: CC(=O)OC(C)C(=O)O; C[CH]OC(C)=O + O=[C]O; 3.865
- 2-hydroxyethyl: CC(=O)OC(CCCO)C(=O)O; CC(=O)O[CH]CCCO + O=[C]O; 3.840
- 4-chlorophenyl: CC(=O)OC(Cc1ccc(Cl)cc1)C(=O)O; CC(=O)O[CH]Cc1ccc(Cl)cc1 + O=[C]O; 3.887
- 2-furyl: CC(=O)OC(Cc1ccco1)C(=O)O; CC(=O)O[CH]Cc1ccco1 + O=[C]O; 3.896
- dihydroxyboryl: CC(=O)OC(CB(O)O)C(=O)O; CC(=O)O[CH]CB(O)O + O=[C]O; 3.972
- methoxycarbonyl: COC(=O)CC(OC(C)=O)C(=O)O; COC(=O)C[CH]OC(C)=O + O=[C]O; 3.864

substituent: molecule; product; bond dissociation enthalpy (eV)
- tert-butyl: CCC(Cl)C(C)(C)C; C[CH]C(Cl)C(C)(C)C + [H]; 4.198
- dimethylphosphino: CCC(Cl)P(C)C; C[CH]C(Cl)P(C)C + [H]; 4.233
- dihydroxyboryl: CCC(Cl)B(O)O; C[CH]C(Cl)B(O)O + [H]; 4.244
- dimethylamino: CCC(Cl)N(C)C; C[CH]C(Cl)N(C)C + [H]; 4.317
- 4-methoxyphenyl: CCC(Cl)c1ccc(OC)cc1; C[CH]C(Cl)c1ccc(OC)cc1 + [H]; 4.291
- H: CCCCl; C[CH]CCl + [H]; 4.237
- allyl: C=CCC(Cl)CC; C=CCC(Cl)[CH]C + [H]; 4.240
- bromo: CCC(Cl)Br; C[CH]C(Cl)Br + [H]; 4.218

## Proton affinity

substituent: molecule; product; proton affinity (eV)
- mercapto: CC(=O)Oc1c[nH]c(S)n1; CC(=O)Oc1c[nH]c(S)[nH+]1; 9.756
- H: CC(=O)Oc1c[nH]cn1; CC(=O)Oc1c[nH]c[nH+]1; 9.771
- phenyl: CC(=O)Oc1c[nH]c(-c2ccccc2)n1; CC(=O)Oc1c[nH]c(-c2ccccc2)[nH+]1; 10.021
- carboxy: CC(=O)Oc1c[nH]c(C(=O)O)n1; CC(=O)Oc1c[nH]c(C(=O)O)[nH+]1; 9.495
- ethynyl: C#Cc1nc(OC(C)=O)c[nH]1; C#Cc1[nH]cc(OC(C)=O)[nH+]1; 9.764
- acetoxy: CC(=O)Oc1c[nH]c(OC(C)=O)n1; CC(=O)Oc1c[nH]c(OC(C)=O)[nH+]1; 9.822
- trifluoromethyl: CC(=O)Oc1c[nH]c(C(F)(F)F)n1; CC(=O)Oc1c[nH]c(C(F)(F)F)[nH+]1; 9.318
- amino: CC(=O)Oc1c[nH]c(N)n1; CC(=O)Oc1c[nH]c(N)[nH+]1; 9.968